Computed positions (Å) and forces (eV/Å, ±0.009), distorted molecules. Atoms in the order of the SMILES, hydrogens last

**Sc1cccc(/C=C/[C@H]2CO2)c1**

Energy above the relaxed shape: 3.884 eV

| atom | x (Å) | y (Å) | z (Å) | Fx (eV/Å) | Fy (eV/Å) | Fz (eV/Å) |
| --- | --- | --- | --- | --- | --- | --- |
| S1 | -2.789 | -3.503 | 1.331 | -0.592 | -0.682 | 1.405 |
| C2 | -1.657 | -2.216 | 1.471 | 0.988 | 2.994 | 3.884 |
| C3 | -1.283 | -1.534 | 2.770 | 0.847 | -2.771 | -6.165 |
| C4 | -0.154 | -0.732 | 2.594 | -2.124 | 1.613 | 9.872 |
| C5 | 0.241 | -0.029 | 1.601 | 2.683 | 2.175 | -6.795 |
| C6 | -0.233 | -0.546 | 0.353 | 0.728 | 1.348 | -1.427 |
| C7 | 0.139 | -0.024 | -1.011 | 1.630 | 2.181 | 2.732 |
| C8 | 0.985 | 1.069 | -1.089 | -1.664 | -0.987 | -4.864 |
| C9 | 1.397 | 1.570 | -2.543 | -3.018 | 0.746 | 2.876 |
| C10 | 1.642 | 3.108 | -2.800 | 0.891 | -9.316 | -3.300 |
| O11 | 2.639 | 2.016 | -2.531 | 2.687 | 2.437 | -1.538 |
| C12 | -1.115 | -1.583 | 0.370 | -2.687 | -2.209 | -2.794 |
| H13 | -2.966 | -3.728 | 2.715 | 0.244 | 0.303 | -1.619 |
| H14 | -1.522 | -2.114 | 3.577 | -0.495 | -0.534 | 2.565 |
| H15 | 0.098 | -0.134 | 3.601 | -0.027 | -1.882 | -1.583 |
| H16 | 1.021 | 0.807 | 1.622 | -1.356 | -1.459 | 0.171 |
| H17 | -0.272 | -0.515 | -1.885 | 0.248 | 0.088 | 0.028 |
| H18 | 1.416 | 1.789 | -0.441 | 0.070 | -0.240 | 1.474 |
| H19 | 1.041 | 0.974 | -3.361 | 0.008 | -0.307 | -0.502 |
| H20 | 1.438 | 3.472 | -3.732 | 0.351 | 0.391 | -2.577 |
| H21 | 1.515 | 3.692 | -2.097 | -0.954 | 5.306 | 6.999 |
| H22 | -1.641 | -1.957 | -0.597 | 1.544 | 0.804 | 1.159 |

Bond to hydrogen, length, relaxed length, force on H away from its neighbour:
S1–H13 1.413 1.336 -1.664
C3–H14 1.022 1.082 2.444
C4–H15 1.198 1.080 -2.276
C5–H16 1.144 1.080 -1.988
C7–H17 1.083 1.087 -0.157
C8–H18 1.060 1.084 0.766
C9–H19 1.073 1.084 0.551
C10–H20 1.021 1.084 2.421
C10–H21 0.923 1.083 8.822
C12–H22 1.163 1.084 -1.921

**C1=C(c2ccncc2)[C@H]1c1ccncc1**

Energy above the relaxed shape: 11.344 eV

| atom | x (Å) | y (Å) | z (Å) | Fx (eV/Å) | Fy (eV/Å) | Fz (eV/Å) |
| --- | --- | --- | --- | --- | --- | --- |
| C1 | 1.024 | 1.843 | 0.562 | -3.251 | 6.104 | -2.879 |
| C2 | -0.067 | 1.012 | 0.686 | 2.621 | 6.377 | -0.837 |
| C3 | -1.394 | 1.016 | 0.663 | -3.091 | -7.019 | 1.882 |
| C4 | -2.309 | 1.974 | 0.475 | -1.048 | 6.569 | -4.203 |
| C5 | -3.575 | 1.764 | 0.170 | -3.443 | -7.319 | 3.327 |
| N6 | -4.220 | 0.327 | 0.591 | -0.220 | 5.569 | -2.328 |
| C7 | -3.326 | -0.491 | 0.908 | -1.682 | -4.906 | 0.861 |
| C8 | -1.978 | -0.303 | 0.951 | -0.281 | 5.363 | -1.334 |
| C9 | 1.200 | 0.520 | 0.850 | 5.644 | -5.561 | -0.701 |
| C10 | 1.820 | -0.441 | -0.393 | 3.092 | -0.989 | 17.360 |
| C11 | 1.426 | -0.417 | -1.530 | 7.895 | -12.940 | -6.872 |
| C12 | 2.119 | -1.431 | -2.444 | 2.969 | 3.310 | 15.533 |
| N13 | 2.905 | -2.305 | -1.969 | 0.784 | -0.598 | 1.313 |
| C14 | 3.131 | -2.285 | -0.571 | 2.170 | -2.842 | -2.134 |
| C15 | 2.642 | -1.484 | 0.337 | -3.243 | 3.200 | -11.727 |
| H16 | 1.370 | 2.935 | 0.135 | -0.728 | -3.344 | 1.418 |
| H17 | -2.183 | 3.012 | -0.067 | 1.333 | -1.421 | 1.768 |
| H18 | -4.521 | 2.156 | 0.071 | -0.906 | 2.661 | -0.943 |
| H19 | -3.819 | -1.567 | 1.101 | 1.616 | 2.003 | -0.029 |
| H20 | -1.479 | -1.092 | 1.256 | 3.162 | -3.382 | 1.126 |
| H21 | 1.586 | 0.469 | 1.873 | 0.478 | -1.774 | -0.169 |
| H22 | 0.955 | 0.276 | -1.688 | -9.521 | 12.611 | -4.765 |
| H23 | 1.751 | -1.470 | -3.212 | -5.844 | -1.055 | -15.302 |
| H24 | 3.807 | -3.080 | -0.326 | 0.218 | -0.397 | 0.298 |
| H25 | 2.764 | -1.525 | 1.242 | 1.273 | -0.220 | 9.335 |

Bond to hydrogen, length, relaxed length, force on H away from its neighbour:
C1–H16 1.223 1.074 -3.688
C4–H17 1.178 1.080 -1.923
C5–H18 1.029 1.082 1.938
C7–H19 1.199 1.081 -2.466
C8–H20 0.982 1.080 4.673
C9–H21 1.095 1.087 0.093
C11–H22 0.853 1.081 16.392
C12–H23 0.853 1.083 16.356
C14–H24 1.072 1.082 0.500
C15–H25 0.914 1.082 9.422

**CN(C)[C@H]1C(=O)OC[C@H]1C1CC1**

Energy above the relaxed shape: 0.404 eV

| atom | x (Å) | y (Å) | z (Å) | Fx (eV/Å) | Fy (eV/Å) | Fz (eV/Å) |
| --- | --- | --- | --- | --- | --- | --- |
| C1 | -0.238 | 0.817 | 1.985 | 1.236 | 0.218 | 0.415 |
| N2 | -0.957 | 0.897 | 0.761 | -0.024 | -1.444 | -0.886 |
| C3 | -1.946 | 1.908 | 0.802 | 0.348 | 1.557 | -0.321 |
| C4 | -0.153 | 0.920 | -0.453 | -0.053 | 1.639 | 1.160 |
| C5 | 0.951 | 2.021 | -0.304 | 0.501 | -1.314 | -0.121 |
| O6 | 0.830 | 3.201 | -0.217 | -0.047 | 0.181 | -0.010 |
| O7 | 2.172 | 1.383 | -0.163 | -0.749 | 0.874 | -0.281 |
| C8 | 2.021 | -0.031 | -0.268 | 1.069 | -0.361 | 1.873 |
| C9 | 0.623 | -0.312 | -0.764 | 0.843 | -0.318 | -3.199 |
| C10 | 0.064 | -1.623 | -0.394 | -0.634 | -1.034 | 1.627 |
| C11 | 0.491 | -2.893 | -1.101 | -0.818 | 1.868 | -0.829 |
| C12 | -0.918 | -2.314 | -1.292 | -0.022 | -1.224 | 1.436 |
| H13 | 0.454 | -0.041 | 1.989 | -0.286 | 0.380 | 0.036 |
| H14 | -0.916 | 0.709 | 2.817 | -0.304 | -0.146 | 0.172 |
| H15 | 0.343 | 1.745 | 2.173 | 0.018 | -0.293 | 0.070 |
| H16 | -1.508 | 2.918 | 0.948 | -0.198 | -0.223 | -0.181 |
| H17 | -2.582 | 1.730 | 1.623 | -0.847 | -0.263 | 1.006 |
| H18 | -2.550 | 1.914 | -0.092 | -0.097 | -0.022 | -0.352 |
| H19 | -0.811 | 1.220 | -1.245 | -0.286 | 0.005 | -0.420 |
| H20 | 2.152 | -0.429 | 0.776 | -0.059 | 0.129 | -0.891 |
| H21 | 2.877 | -0.387 | -0.856 | -0.589 | -0.102 | -0.091 |
| H22 | 0.704 | -0.307 | -1.918 | -0.104 | -0.037 | 1.477 |
| H23 | -0.125 | -1.751 | 0.696 | 0.101 | 0.132 | -0.935 |
| H24 | 1.182 | -2.766 | -1.915 | 0.111 | -0.106 | -0.177 |
| H25 | 0.586 | -3.765 | -0.535 | 0.131 | -1.063 | 0.678 |
| H26 | -1.181 | -1.849 | -2.197 | -0.020 | 0.466 | -1.028 |
| H27 | -1.761 | -2.874 | -0.839 | 0.778 | 0.500 | -0.230 |

Bond to hydrogen, length, relaxed length, force on H away from its neighbour:
C1–H13 1.102 1.088 -0.475
C1–H14 1.079 1.089 0.338
C1–H15 1.111 1.098 -0.224
C3–H16 1.111 1.096 -0.305
C3–H17 1.054 1.089 1.340
C3–H18 1.079 1.089 0.346
C4–H19 1.072 1.088 0.487
C8–H20 1.125 1.090 -0.879
C8–H21 1.098 1.087 -0.377
C9–H22 1.157 1.094 -1.481
C10–H23 1.114 1.080 -0.947
C11–H24 1.075 1.080 0.193
C11–H25 1.044 1.079 1.267
C12–H26 1.051 1.080 1.096
C12–H27 1.109 1.079 -0.938